Calculated conformers (gas phase, atoms numbered as in the SMILES, hydrogens last, ±0.4 kJ/mol):

CS(=O)(=O)/C=C(\c1ccncc1)C1CC1

{"conformer": "1", "shape": "C1-S2-C5-C6 -49°; C5-C6-C7-C8 -56°; C5-C6-C13-C14 -79°", "relative_energy_kj_per_mol": 0.00}
{"conformer": "2", "shape": "C1-S2-C5-C6 -54°; C5-C6-C7-C8 118°; C5-C6-C13-C14 89°", "relative_energy_kj_per_mol": 1.76}
{"conformer": "3", "shape": "C1-S2-C5-C6 -149°; C5-C6-C7-C8 135°; C5-C6-C13-C14 -87°", "relative_energy_kj_per_mol": 4.68}

O=C(OC(=O)[C@H]1CCC[C@H]2CCC[C@H]21)c1nccnc1/C=N\O

{"conformer": "1", "shape": "O1-C2-O3-C4 -140°; C2-O3-C4-O5 17°; O3-C4-C6-C7 173°; O1-C2-C15-N16 -141°; N19-C20-C21-N22 0°; C4 on C6 equatorial; C11 on C10 equatorial; C13 on C14 axial; hydrogen bond O23-H···N19 1.75 Å", "relative_energy_kj_per_mol": 0.00}
{"conformer": "2", "shape": "O1-C2-O3-C4 -30°; C2-O3-C4-O5 -37°; O3-C4-C6-C7 165°; O1-C2-C15-N16 -124°; N19-C20-C21-N22 -140°; C4 on C6 equatorial; C11 on C10 equatorial; C13 on C14 axial", "relative_energy_kj_per_mol": 2.74}
{"conformer": "3", "shape": "O1-C2-O3-C4 -27°; C2-O3-C4-O5 -36°; O3-C4-C6-C7 166°; O1-C2-C15-N16 146°; N19-C20-C21-N22 1°; C4 on C6 equatorial; C11 on C10 equatorial; C13 on C14 axial; hydrogen bond O23-H···N19 1.74 Å", "relative_energy_kj_per_mol": 7.08}
{"conformer": "4", "shape": "O1-C2-O3-C4 15°; C2-O3-C4-O5 50°; O3-C4-C6-C7 59°; O1-C2-C15-N16 143°; N19-C20-C21-N22 1°; C4 on C6 equatorial; C11 on C10 equatorial; C13 on C14 axial; hydrogen bond O23-H···N19 1.74 Å", "relative_energy_kj_per_mol": 14.10}
{"conformer": "5", "shape": "O1-C2-O3-C4 -28°; C2-O3-C4-O5 -28°; O3-C4-C6-C7 -48°; O1-C2-C15-N16 41°; N19-C20-C21-N22 -136°; C4 on C6 equatorial; C11 on C10 equatorial; C13 on C14 axial", "relative_energy_kj_per_mol": 16.94}

O=C(OC(=O)[C@H]1CCC[C@H]2CCC[C@@H]21)c1nccnc1/C=N\O

{"conformer": "1", "shape": "O1-C2-O3-C4 -138°; C2-O3-C4-O5 10°; O3-C4-C6-C7 -62°; O1-C2-C15-N16 -139°; N19-C20-C21-N22 0°; C4 on C6 equatorial; C11 on C10 equatorial; C13 on C14 equatorial; hydrogen bond O23-H···N19 1.75 Å", "relative_energy_kj_per_mol": 0.00}
{"conformer": "2", "shape": "O1-C2-O3-C4 -139°; C2-O3-C4-O5 17°; O3-C4-C6-C7 154°; O1-C2-C15-N16 -143°; N19-C20-C21-N22 2°; C4 on C6 equatorial; C11 on C10 equatorial; C13 on C14 equatorial; hydrogen bond O23-H···N19 1.75 Å", "relative_energy_kj_per_mol": 0.56}
{"conformer": "3", "shape": "O1-C2-O3-C4 -34°; C2-O3-C4-O5 -30°; O3-C4-C6-C7 -77°; O1-C2-C15-N16 -126°; N19-C20-C21-N22 -139°; C4 on C6 equatorial; C11 on C10 equatorial; C13 on C14 equatorial", "relative_energy_kj_per_mol": 4.95}
{"conformer": "4", "shape": "O1-C2-O3-C4 -153°; C2-O3-C4-O5 13°; O3-C4-C6-C7 -59°; O1-C2-C15-N16 -131°; N19-C20-C21-N22 -136°; C4 on C6 equatorial; C11 on C10 equatorial; C13 on C14 equatorial", "relative_energy_kj_per_mol": 5.57}
{"conformer": "5", "shape": "O1-C2-O3-C4 1°; C2-O3-C4-O5 -106°; O3-C4-C6-C7 75°; O1-C2-C15-N16 -127°; N19-C20-C21-N22 -137°; C4 on C6 equatorial; C11 on C10 equatorial; C13 on C14 equatorial", "relative_energy_kj_per_mol": 6.47}

O=C(OC(=O)[C@H]1CCC[C@@H]2CCC[C@H]21)c1nccnc1/C=N\O

{"conformer": "1", "shape": "O1-C2-O3-C4 -34°; C2-O3-C4-O5 -23°; O3-C4-C6-C7 71°; O1-C2-C15-N16 -39°; N19-C20-C21-N22 138°; C4 on C6 axial; C11 on C10 equatorial; C13 on C14 equatorial", "relative_energy_kj_per_mol": 0.00}
{"conformer": "2", "shape": "O1-C2-O3-C4 35°; C2-O3-C4-O5 27°; O3-C4-C6-C7 117°; O1-C2-C15-N16 40°; N19-C20-C21-N22 -138°; C4 on C6 axial; C11 on C10 equatorial; C13 on C14 equatorial", "relative_energy_kj_per_mol": 1.20}
{"conformer": "3", "shape": "O1-C2-O3-C4 -36°; C2-O3-C4-O5 -23°; O3-C4-C6-C7 -57°; O1-C2-C15-N16 -125°; N19-C20-C21-N22 -140°; C4 on C6 axial; C11 on C10 equatorial; C13 on C14 equatorial", "relative_energy_kj_per_mol": 2.60}
{"conformer": "4", "shape": "O1-C2-O3-C4 22°; C2-O3-C4-O5 42°; O3-C4-C6-C7 74°; O1-C2-C15-N16 -137°; N19-C20-C21-N22 -131°; C4 on C6 axial; C11 on C10 equatorial; C13 on C14 equatorial", "relative_energy_kj_per_mol": 3.46}
{"conformer": "5", "shape": "O1-C2-O3-C4 136°; C2-O3-C4-O5 -2°; O3-C4-C6-C7 -52°; O1-C2-C15-N16 -43°; N19-C20-C21-N22 137°; C4 on C6 axial; C11 on C10 equatorial; C13 on C14 equatorial", "relative_energy_kj_per_mol": 8.62}

CC[C@H]1CCCC[C@@H]1C(C)(C)C

{"conformer": "1", "shape": "C1-C2-C3-C4 -63°; C7-C8-C9-C10 -81°; C2 on C3 equatorial; C9 on C8 equatorial", "relative_energy_kj_per_mol": 0.00}
{"conformer": "2", "shape": "C1-C2-C3-C4 54°; C7-C8-C9-C10 37°; C2 on C3 equatorial; C9 on C8 equatorial", "relative_energy_kj_per_mol": 1.78}
{"conformer": "3", "shape": "C1-C2-C3-C4 59°; C7-C8-C9-C10 50°", "relative_energy_kj_per_mol": 11.50}

O=C(O)Cc1cccnc1Cc1ccccc1

{"conformer": "1", "shape": "O1-C2-O3-H18 -1°; O1-C2-C4-C5 105°; C2-C4-C5-C6 99°; N9-C10-C11-C12 106°; C10-C11-C12-C13 130°", "relative_energy_kj_per_mol": 0.00}
{"conformer": "2", "shape": "O1-C2-O3-H18 1°; O1-C2-C4-C5 -106°; C2-C4-C5-C6 -99°; N9-C10-C11-C12 -101°; C10-C11-C12-C13 53°", "relative_energy_kj_per_mol": 0.05}
{"conformer": "3", "shape": "O1-C2-O3-H18 0°; O1-C2-C4-C5 -5°; C2-C4-C5-C6 -105°; N9-C10-C11-C12 -106°; C10-C11-C12-C13 48°", "relative_energy_kj_per_mol": 0.62}
{"conformer": "4", "shape": "O1-C2-O3-H18 2°; O1-C2-C4-C5 -19°; C2-C4-C5-C6 81°; N9-C10-C11-C12 -114°; C10-C11-C12-C13 45°", "relative_energy_kj_per_mol": 0.84}
{"conformer": "5", "shape": "O1-C2-O3-H18 -4°; O1-C2-C4-C5 153°; C2-C4-C5-C6 106°; N9-C10-C11-C12 -94°; C10-C11-C12-C13 48°", "relative_energy_kj_per_mol": 3.13}